# Calculated conformers (gas phase, atoms numbered as in the SMILES, hydrogens last, ±0.1 kcal/mol)

## O=CN(COC(F)(F)F)CC(F)(F)F

| conformer | shape | relative energy (kcal/mol) |
| --- | --- | --- |
| 1 | O1-C2-N3-C4 171°; C2-N3-C4-O5 -91°; N3-C4-O5-C6 -170°; C4-O5-C6-F7 -178°; C2-N3-C10-C11 -106° | 0.00 |
| 2 | O1-C2-N3-C4 -178°; C2-N3-C4-O5 88°; N3-C4-O5-C6 171°; C4-O5-C6-F7 -60°; C2-N3-C10-C11 -103° | 1.79 |
| 3 | O1-C2-N3-C4 1°; C2-N3-C4-O5 89°; N3-C4-O5-C6 172°; C4-O5-C6-F7 -62°; C2-N3-C10-C11 -98° | 2.88 |

## O=CN(COC(F)(F)F)CC(F)F

| conformer | shape | relative energy (kcal/mol) |
| --- | --- | --- |
| 1 | O1-C2-N3-C4 179°; C2-N3-C4-O5 -99°; N3-C4-O5-C6 -163°; C4-O5-C6-F7 -178°; C2-N3-C10-C11 -88° | 0.00 |
| 2 | O1-C2-N3-C4 3°; C2-N3-C4-O5 100°; N3-C4-O5-C6 -176°; C4-O5-C6-F7 -178°; C2-N3-C10-C11 -84° | 1.85 |
| 3 | O1-C2-N3-C4 -173°; C2-N3-C4-O5 84°; N3-C4-O5-C6 171°; C4-O5-C6-F7 179°; C2-N3-C10-C11 -89° | 1.87 |
| 4 | O1-C2-N3-C4 -4°; C2-N3-C4-O5 -102°; N3-C4-O5-C6 -152°; C4-O5-C6-F7 -56°; C2-N3-C10-C11 -98° | 2.20 |
| 5 | O1-C2-N3-C4 180°; C2-N3-C4-O5 100°; N3-C4-O5-C6 168°; C4-O5-C6-F7 -64°; C2-N3-C10-C11 -99° | 2.52 |